Conformers of COCC(=O)OC(=O)CC1CCC1, computed (isolated molecules, atoms numbered as in the SMILES, hydrogens last, machine-learned potential, ±0.1 kcal/mol)

conformer  shape                                                                                      relative energy (kcal/mol)
1          C1-O2-C3-C4 -157°; O2-C3-C4-O5 -150°; C3-C4-O6-C7 40°; C4-O6-C7-O8 28°; O6-C7-C9-C10 177°  0.00
2          C1-O2-C3-C4 155°; O2-C3-C4-O5 148°; C3-C4-O6-C7 -42°; C4-O6-C7-O8 -18°; O6-C7-C9-C10 -62°  0.38
3          C1-O2-C3-C4 157°; O2-C3-C4-O5 150°; C3-C4-O6-C7 -41°; C4-O6-C7-O8 -26°; O6-C7-C9-C10 169°  0.39
4          C1-O2-C3-C4 -157°; O2-C3-C4-O5 -150°; C3-C4-O6-C7 40°; C4-O6-C7-O8 29°; O6-C7-C9-C10 180°  1.27